# Geometry and vibrations of COC(=O)[C@H]1C[C@H]([N+](=O)[O-])[C@H](Cl)N[C@H]1N, C7H12ClN3O4 (computed, gas phase, Å, at the energy minimum)

Vibrational wavenumbers, cm⁻¹: 38, 61, 71, 99, 121, 149, 162, 164, 198, 215, 222, 260, 302, 345, 364, 380, 402, 467, 505, 553, 560, 587, 637, 674, 740, 771, 804, 825, 838, 858, 901, 950, 989, 1009, 1029, 1060, 1096, 1141, 1153, 1185, 1197, 1212, 1227, 1235, 1249, 1280, 1298, 1325, 1338, 1350, 1364, 1398, 1414, 1417, 1441, 1479, 1487, 1493, 1496, 1509, 1616, 1674, 1790, 3008, 3067, 3071, 3084, 3118, 3141, 3157, 3164, 3185, 3536, 3554, 3623
Zero-point energy: 562 kJ/mol
Entropy at 298.15 K (vibrations below 60 cm^-1 counted as 60): 508.7 J/(mol K)
Rotational constants (GHz): 0.904, 0.384, 0.307

27
C7H12ClN3O4
H -2.3032 -0.0769 -2.3560
C 0.5929 -1.4635 0.4358
C 0.3450 -0.6888 1.7147
O 0.7845 1.1893 -2.1363
O 1.9261 0.8963 -0.2342
H 1.4952 3.0718 -1.6168
H 2.6706 2.0141 -2.4153
H 0.9901 0.1860 1.7633
H 1.3181 2.7040 -3.3568
C -1.0892 -0.1966 1.8385
C -1.3460 -0.2504 -0.5761
O 0.5428 -0.9227 4.0070
C 1.6296 2.3225 -2.3917
N -1.4350 0.5117 0.6668
H 1.6495 -1.7062 0.3588
O 1.1379 -2.6151 2.7887
H 0.0345 -2.3979 0.4667
N -1.9957 0.5219 -1.6043
H -2.3512 0.9344 0.7305
H -1.8998 -1.1914 -0.4828
N 0.7021 -1.4876 2.9363
H -1.2160 0.4199 2.7199
H -1.3712 1.2131 -1.9945
H 0.1968 -1.2524 -1.6742
C 0.1347 -0.6409 -0.7720
C 1.0458 0.5530 -0.9809
Cl -2.1888 -1.6475 2.1652